**Electron affinities of radicals, calculated (isolated molecules, 298.15 K, ±2 kJ/mol)**

| radical | anion | electron affinity (kJ/mol) |
| --- | --- | --- |
| [CH2]C(=O)C(C)(OC)OC | [CH2-]C(=O)C(C)(OC)OC | 194 |